**Bond dissociation enthalpy by substituent, computed (gas phase, 298.15 K, machine-learned potential, ±2 kJ/mol)**

substituent: molecule; product; bond dissociation enthalpy (kJ/mol)
H: CC(=O)Nc1cc2ccccc2o1; CC(=O)Nc1[c]c2ccccc2o1 + [H]; 509
chloro: CC(=O)Nc1cc2ccc(Cl)cc2o1; CC(=O)Nc1[c]c2ccc(Cl)cc2o1 + [H]; 510
bromo: CC(=O)Nc1cc2ccc(Br)cc2o1; CC(=O)Nc1[c]c2ccc(Br)cc2o1 + [H]; 510
ethynyl: C#Cc1ccc2cc(NC(C)=O)oc2c1; C#Cc1ccc2[c]c(NC(C)=O)oc2c1 + [H]; 510
hydroxy: CC(=O)Nc1cc2ccc(O)cc2o1; CC(=O)Nc1[c]c2ccc(O)cc2o1 + [H]; 509
methyl: CC(=O)Nc1cc2ccc(C)cc2o1; CC(=O)Nc1[c]c2ccc(C)cc2o1 + [H]; 509
acetoxy: CC(=O)Nc1cc2ccc(OC(C)=O)cc2o1; CC(=O)Nc1[c]c2ccc(OC(C)=O)cc2o1 + [H]; 509
acetamido: CC(=O)Nc1ccc2cc(NC(C)=O)oc2c1; CC(=O)Nc1ccc2[c]c(NC(C)=O)oc2c1 + [H]; 509
mercapto: CC(=O)Nc1cc2ccc(S)cc2o1; CC(=O)Nc1[c]c2ccc(S)cc2o1 + [H]; 510
methylthio: CSc1ccc2cc(NC(C)=O)oc2c1; CSc1ccc2[c]c(NC(C)=O)oc2c1 + [H]; 509
formyl: CC(=O)Nc1cc2ccc(C=O)cc2o1; CC(=O)Nc1[c]c2ccc(C=O)cc2o1 + [H]; 508
nitro: CC(=O)Nc1cc2ccc([N+](=O)[O-])cc2o1; CC(=O)Nc1[c]c2ccc([N+](=O)[O-])cc2o1 + [H]; 511